Geometry, computed (isolated molecules, Å, at the energy minimum)

**C[C@@H]1CC[C@H](c2ccc(F)cc2)CC1, C13H17F**

Rotational constants (GHz): 1.973, 0.305, 0.295

31
C13H17F
C 1.671 -0.615 -2.832
C 2.306 -0.758 -1.452
C 1.603 -1.822 -0.605
C 0.215 -1.386 -0.146
C 0.277 -0.065 0.626
C -1.081 0.369 1.118
C -1.342 0.487 2.482
C -2.590 0.888 2.952
C -3.578 1.172 2.030
F -4.787 1.563 2.469
C -3.363 1.069 0.668
C -2.111 0.665 0.222
C 0.949 1.013 -0.228
C 2.334 0.571 -0.692
H 1.691 -1.566 -3.365
H 0.632 -0.292 -2.776
H 2.212 0.119 -3.430
H 3.340 -1.079 -1.600
H 1.536 -2.758 -1.165
H 2.213 -2.026 0.280
H -0.448 -1.267 -1.007
H -0.232 -2.157 0.484
H 0.908 -0.229 1.507
H -0.559 0.261 3.193
H -2.797 0.980 4.007
H -4.163 1.302 -0.020
H -1.939 0.583 -0.843
H 0.316 1.232 -1.092
H 1.023 1.940 0.344
H 2.976 0.459 0.187
H 2.785 1.345 -1.316

**C[C@@H]1CC[C@@H](c2ccc(F)cc2)CC1, C13H17F**

Rotational constants (GHz): 2.408, 0.275, 0.274

31
C13H17F
C -2.653 -2.882 1.277
C -1.781 -1.651 1.084
C -2.110 -0.941 -0.226
C -1.225 0.279 -0.455
C 0.259 -0.096 -0.423
C 1.150 1.094 -0.677
C 1.161 2.187 0.193
C 1.981 3.285 -0.037
C 2.795 3.279 -1.156
F 3.592 4.338 -1.385
C 2.815 2.221 -2.042
C 1.986 1.131 -1.790
C 0.593 -0.796 0.897
C -0.299 -2.012 1.121
H -2.476 -3.601 0.475
H -2.435 -3.378 2.223
H -3.712 -2.623 1.266
H -1.977 -0.950 1.904
H -3.163 -0.650 -0.237
H -1.971 -1.649 -1.051
H -1.422 1.022 0.324
H -1.463 0.752 -1.409
H 0.435 -0.815 -1.230
H 0.522 2.188 1.065
H 1.994 4.134 0.630
H 3.465 2.253 -2.904
H 1.993 0.294 -2.476
H 1.645 -1.084 0.904
H 0.454 -0.088 1.721
H -0.056 -2.486 2.074
H -0.100 -2.754 0.340

**C[C@@H]1CC[C@@H](c2ccc(N)cc2)CC1, C13H19N**

Rotational constants (GHz): 2.400, 0.281, 0.279

33
C13H19N
C -0.733 3.557 -2.671
C -0.484 2.581 -1.531
C 0.854 1.866 -1.698
C 1.109 0.859 -0.582
C -0.024 -0.166 -0.482
C 0.229 -1.185 0.599
C 0.410 -2.531 0.291
C 0.649 -3.481 1.277
C 0.713 -3.105 2.617
N 1.015 -4.043 3.612
C 0.535 -1.758 2.940
C 0.297 -0.820 1.945
C -1.364 0.552 -0.304
C -1.610 1.557 -1.423
H -0.777 3.023 -3.623
H 0.063 4.298 -2.740
H -1.678 4.085 -2.540
H -0.449 3.143 -0.590
H 1.664 2.599 -1.738
H 0.853 1.345 -2.662
H 1.195 1.386 0.373
H 2.057 0.341 -0.742
H -0.064 -0.705 -1.436
H 0.362 -2.848 -0.744
H 0.791 -4.519 1.005
H 0.756 -4.986 3.372
H 0.662 -3.797 4.522
H 0.589 -1.446 3.975
H 0.162 0.215 2.230
H -2.170 -0.183 -0.263
H -1.363 1.074 0.658
H -1.688 1.024 -2.377
H -2.563 2.068 -1.270